## Computed dissociation curves (isolated molecules, molecules kept rigid in the shapes that they have in contact, zero with the same shapes far apart, machine-learned potential, ±0.004 eV)

### CNC(=O)CN and O=c1cc[nH]c(=O)[nH]1, O···H

distance (Å)  energy (eV)
1.35          -0.272
1.55          -0.599
1.75          -0.669
1.95          -0.632
2.15          -0.558
2.45          -0.438
2.75          -0.338
3.25          -0.222
3.75          -0.152
4.75          -0.080
5.75          -0.047
7.75          -0.021

### C and COC, C···C

distance (Å)  energy (eV)
3.24          -0.012
3.44          -0.044
3.64          -0.051
3.84          -0.048
4.04          -0.040
4.34          -0.029
4.64          -0.020
5.14          -0.011
5.64          -0.006
6.64          -0.002
7.64          -0.001
9.64          0.000

### c1ccsc1 and NO, C···H

distance (Å)  energy (eV)
2.01          -0.073
2.21          -0.150
2.41          -0.168
2.61          -0.158
2.81          -0.138
3.11          -0.104
3.41          -0.076
3.91          -0.044
4.41          -0.026
5.41          -0.010
6.41          -0.004
8.41          -0.001

### NCC[N+](=O)[O-] and FC(F)F, O···C

distance (Å)  energy (eV)
2.71          -0.097
2.91          -0.186
3.11          -0.205
3.31          -0.194
3.51          -0.172
3.81          -0.135
4.11          -0.104
4.61          -0.068
5.11          -0.046
6.11          -0.024
7.11          -0.014
9.11          -0.007

### CP(C)[C@@H](O)S and S, H···S

distance (Å)  energy (eV)
2.07          -0.131
2.27          -0.224
2.47          -0.246
2.67          -0.233
2.87          -0.207
3.17          -0.161
3.47          -0.121
3.97          -0.073
4.47          -0.045
5.47          -0.018
6.47          -0.007
8.47          -0.002

### C[P@@H]S and OC=O, P···H

distance (Å)  energy (eV)
1.98          -0.143
2.18          -0.319
2.38          -0.358
2.58          -0.335
2.78          -0.290
3.08          -0.217
3.38          -0.157
3.88          -0.090
4.38          -0.054
5.38          -0.021
6.38          -0.008
8.38          -0.002